Calculated conformers (gas phase, atoms numbered as in the SMILES, hydrogens last, ±0.1 kcal/mol)

C(=C/C1CCCCCC1)/c1occ2ccccc12:

conformer: shape | energy above the lowest (kcal/mol)
1: C1-C2-C3-C4 -146°; C2-C1-C10-O11 -5° | 0.00
2: C1-C2-C3-C4 -150°; C2-C1-C10-O11 -7° | 0.03
3: C1-C2-C3-C4 -121°; C2-C1-C10-O11 -141° | 0.77

C(=C\C1CCCCCC1)/c1occ2ccccc12:

1: C1-C2-C3-C4 -121°; C2-C1-C10-O11 1° | 0.00
2: C1-C2-C3-C4 -124°; C2-C1-C10-O11 -2° | 0.04
3: C1-C2-C3-C4 6°; C2-C1-C10-O11 1° | 0.36
4: C1-C2-C3-C4 -12°; C2-C1-C10-O11 -1° | 0.43
5: C1-C2-C3-C4 126°; C2-C1-C10-O11 -2° | 0.75

C(=C/[C@H]1CCCCCS1)/c1ccc2cncnc2c1:

1: C1-C2-C3-C4 129°; C2-C1-C10-C11 42° | 0.00
2: C1-C2-C3-C4 129°; C2-C1-C10-C11 -138° | 0.16
3: C1-C2-C3-C4 133°; C2-C1-C10-C11 39° | 0.35
4: C1-C2-C3-C4 136°; C2-C1-C10-C11 -142° | 0.61
5: C1-C2-C3-C4 115°; C2-C1-C10-C11 -43° | 0.74

C(=C\[C@H]1CCCCCS1)/c1ccc2cncnc2c1:

1: C1-C2-C3-C4 116°; C2-C1-C10-C11 -10° | 0.00
2: C1-C2-C3-C4 -5°; C2-C1-C10-C11 8° | 0.42
3: C1-C2-C3-C4 -128°; C2-C1-C10-C11 -9° | 0.75
4: C1-C2-C3-C4 -15°; C2-C1-C10-C11 157° | 1.82

C(=C/[C@H]1CCCCN1)/[C@H]1CCNC1:

1: C1-C2-C3-C4 113°; C2-C1-C9-C10 131°; C2 on C3 equatorial | 0.00
2: C1-C2-C3-C4 118°; C2-C1-C9-C10 128°; C2 on C3 equatorial | 0.02
3: C1-C2-C3-C4 -74°; C2-C1-C9-C10 125°; C2 on C3 equatorial | 1.59

C(=C\[C@H]1CCCCN1)/[C@@H]1CCNC1:

1: C1-C2-C3-C4 119°; C2-C1-C9-C10 -122°; C2 on C3 equatorial | 0.00
2: C1-C2-C3-C4 -109°; C2-C1-C9-C10 -124°; C2 on C3 equatorial | 0.28
3: C1-C2-C3-C4 -110°; C2-C1-C9-C10 124°; C2 on C3 equatorial | 1.51
4: C1-C2-C3-C4 -112°; C2-C1-C9-C10 -11°; C2 on C3 equatorial | 1.57
5: C1-C2-C3-C4 -132°; C2-C1-C9-C10 -8°; C2 on C3 equatorial | 2.49